**Bonds broken and formed, computed (isolated molecules, 298.15 K, bond dissociation enthalpies in kJ/mol, ±2 kJ/mol)**

N#Cc1cnc(C#N)nc1 + water (O) -> N#CO + N#Cc1cncnc1; broken C-C in N#Cc1cnc(C#N)nc1 517.7, O-H in water (O) 496.4; formed C-O in N#CO 491.9, C-H in N#Cc1cncnc1 459.8; ΔH 1014.1 - 951.7 = 62.4 kJ/mol

N#Cc1cnc(C(N)=O)nc1 + chlorine (ClCl) -> NC(=O)Cl + N#Cc1cnc(Cl)nc1; broken C-C in N#Cc1cnc(C(N)=O)nc1 403.2, Cl-Cl in chlorine (ClCl) 242.0; formed C-Cl in NC(=O)Cl 353.2, C-Cl in N#Cc1cnc(Cl)nc1 391.5; ΔH 645.2 - 744.7 = -99.5 kJ/mol

N#Cc1cnc(Cc2ccccc2)nc1 + hydrogen ([H][H]) -> benzene (c1ccccc1) + Cc1ncc(C#N)cn1; broken C-C in N#Cc1cnc(Cc2ccccc2)nc1 387.6, H-H in hydrogen ([H][H]) 435.4; formed C-H in benzene (c1ccccc1) 471.0, C-H in Cc1ncc(C#N)cn1 384.7; ΔH 823.0 - 855.7 = -32.7 kJ/mol